# Tautomers (computed, gas phase, 298.15 K, ±0.3 to 0.7 kcal/mol)

tautomer A: tautomer B, ΔH (A to B) (kcal/mol), ΔG (A to B) (kcal/mol)
OC1=CCCC1O: O=C1CCCC1O, -11.1, -11.1
OC1=C(O)CCC1: O=C1CCCC1O, -10.4, -9.9
OC1=C(OC(F)(F)F)CCC1: O=C1CCCC1OC(F)(F)F, -8.2, -8.3
OC1=CCCC1OC(F)(F)F: O=C1CCCC1OC(F)(F)F, -6.9, -7.1
OC1CCC=C1S: O=C1CCCC1S, -11.7, -11.7
OC1=CCCC1S: O=C1CCCC1S, -9.5, -9.8
OC1CCCC1=S: O=C1CCCC1S, -10.5, -10.8
OC1=C(S)CCC1: O=C1CCCC1S, -6.7, -6.7
OC1=CCCC1[SiH3]: O=C1CCCC1[SiH3], -12.9, -13.0
OC1=C([SiH3])CCC1: O=C1CCCC1[SiH3], -8.3, -8.5
OC1=C(c2ccc(C(F)(F)F)cc2)CCC1: O=C1CCCC1c1ccc(C(F)(F)F)cc1, -6.2, -6.2
OC1=CCCC1c1ccc(C(F)(F)F)cc1: O=C1CCCC1c1ccc(C(F)(F)F)cc1, -10.4, -10.2
OC1=C(c2ccc(Cl)cc2)CCC1: O=C1CCCC1c1ccc(Cl)cc1, -6.3, -6.2
OC1=CCCC1c1ccc(Cl)cc1: O=C1CCCC1c1ccc(Cl)cc1, -10.2, -10.0
OC1=CCCC1c1ccc(F)cc1: O=C1CCCC1c1ccc(F)cc1, -10.1, -10.0
OC1=C(c2ccc(F)cc2)CCC1: O=C1CCCC1c1ccc(F)cc1, -6.4, -6.3
OC1=C(c2ccccc2)CCC1: O=C1CCCC1c1ccccc1, -6.1, -6.1
OC1=CCCC1c1ccccc1: O=C1CCCC1c1ccccc1, -9.8, -9.7